## Conformers, calculated (gas phase, atoms numbered as in the SMILES, hydrogens last, from a machine-learned potential, ±0.1 kcal/mol)

### CCN1CC[C@@H](N)C1

conformer,shape,relative energy (kcal/mol)
1,C1-C2-N3-C4 -67°; C5-C6-N7-H19 179°,0.00
2,C1-C2-N3-C4 176°; C5-C6-N7-H19 54°,0.85
3,C1-C2-N3-C4 67°; C5-C6-N7-H19 -64°,0.89
4,C1-C2-N3-C4 67°; C5-C6-N7-H19 -178°,0.94
5,C1-C2-N3-C4 176°; C5-C6-N7-H19 -178°,0.99

### CCN1CCCC1

conformer,shape,relative energy (kcal/mol)
1,C1-C2-N3-C4 -67°,0.00
2,C1-C2-N3-C4 61°,2.09
3,C1-C2-N3-C4 -76°,2.98
4,C1-C2-N3-C4 61°,4.74

### CN(C)[C@@H]1CCN(Br)C1

conformer,shape,relative energy (kcal/mol)
1,C1-N2-C4-C5 172°,0.00
2,C1-N2-C4-C5 -67°,0.61
3,C1-N2-C4-C5 69°,0.77
4,C1-N2-C4-C5 -173°,1.52
5,C1-N2-C4-C5 -76°,1.57

### CN(C)[C@@H]1CCN(Cl)C1

conformer,shape,relative energy (kcal/mol)
1,C1-N2-C4-C5 -67°,0.00
2,C1-N2-C4-C5 -67°,0.62
3,C1-N2-C4-C5 58°,0.78
4,C1-N2-C4-C5 -165°,0.78
5,C1-N2-C4-C5 -56°,1.12

### CN(C)[C@@H]1CCN(O)C1

conformer,shape,relative energy (kcal/mol)
1,C1-N2-C4-C5 -67°; C6-N7-O8-H21 124°,0.00
2,C1-N2-C4-C5 -67°; C6-N7-O8-H21 -125°,0.02
3,C1-N2-C4-C5 -56°; C6-N7-O8-H21 -123°,0.85
4,C1-N2-C4-C5 -173°; C6-N7-O8-H21 122°,1.60

### CN(C)[C@@H]1CCN(S(C)(=O)=O)C1

conformer,shape,relative energy (kcal/mol)
1,C1-N2-C4-C5 177°; C6-N7-S8-C9 -72°,0.00
2,C1-N2-C4-C5 -61°; C6-N7-S8-C9 -103°,0.36
3,C1-N2-C4-C5 -60°; C6-N7-S8-C9 -128°,0.45
4,C1-N2-C4-C5 177°; C6-N7-S8-C9 96°,0.74
5,C1-N2-C4-C5 64°; C6-N7-S8-C9 75°,1.66